Relaxed molecules, calculated positions (bohr). Atoms in no particular order

atom x y z
H1 2.029 -2.337 -3.738
H2 -3.622 -0.334 0.022
C3 -1.402 2.944 0.906
Br4 4.869 -4.201 0.173
H5 2.145 2.640 1.751
O6 0.752 3.661 2.314
C7 0.277 -1.347 -0.201
H8 1.889 -2.325 3.341
C9 -1.858 0.096 1.005
H10 0.210 0.464 -3.814
H11 -2.993 3.929 1.756
C12 2.007 -2.395 1.306
C13 0.329 -1.437 -3.025
H14 -2.074 -0.454 2.978
H15 -1.310 -2.478 -3.716
H16 -1.243 3.578 -1.057

Bonds of each atom but hydrogen, with their lengths:
C3: O6 2.671, C9 2.886, H11 2.055, H16 2.069
Br4: C12 3.569
O6: C3 2.671, H5 1.817
C7: C9 2.845, C12 2.522, C13 2.826
C9: H2 2.065, C3 2.886, C7 2.845, H14 2.060
C12: Br4 3.569, C7 2.522, H8 2.040
C13: H1 2.051, C7 2.826, H10 2.062, H15 2.061

Double bond: C7=C12

SMILES: C/C(=C\Br)CCO

Atoms in the order of the SMILES: C13, C7, C12, Br4, C9, C3, O6

---

atom x y z
C1 3.491 1.875 -2.147
H2 3.795 0.573 -3.716
H3 1.333 -5.927 3.249
C4 -4.213 -2.619 -3.081
C5 -0.931 -1.375 5.928
P6 1.311 -1.355 3.372
H7 0.863 3.729 2.000
C8 -0.912 0.196 -1.556
N9 -2.205 -3.500 0.826
C10 -0.018 3.922 -4.424
H11 4.592 3.581 -2.510
H12 -1.980 4.551 -4.437
O13 3.195 0.695 3.609
H14 -5.597 -3.126 -4.494
H15 3.866 -4.619 5.063
C16 -0.740 -1.437 0.552
C17 -2.715 -0.492 -3.366
H18 -2.252 -2.936 5.757
H19 1.172 5.591 -4.606
H20 4.187 1.042 -0.406
H21 -1.779 4.945 0.306
H22 -2.962 0.653 -5.033
H23 4.001 -4.560 1.723
C24 -3.897 -4.080 -0.935
H25 -5.018 -5.757 -0.605
H26 -1.955 0.412 5.915
H27 0.127 -1.513 7.688
H28 1.275 6.195 -0.186
C29 0.224 4.461 0.195
C30 2.744 -4.440 3.348
H31 0.314 2.739 -6.078
C32 0.684 2.576 -1.960

Bonds of each atom but hydrogen, with their lengths:
C1: H2 2.061, H11 2.063, H20 2.052, C32 2.899
C4: H14 2.042, C17 2.617, C24 2.615
C5: P6 3.400, H18 2.052, H26 2.060, H27 2.058
P6: C5 3.400, O13 2.794, C16 3.488, C30 3.402
C8: C16 2.672, C17 2.646, C32 2.894
N9: C16 2.545, C24 2.510
C10: H12 2.060, H19 2.058, H31 2.060, C32 2.894
O13: P6 2.794
C16: P6 3.488, C8 2.672, N9 2.545
C17: C4 2.617, C8 2.646, H22 2.037
C24: C4 2.615, N9 2.510, H25 2.044
C29: H7 2.050, H21 2.064, H28 2.063, C32 2.900
C30: H3 2.052, P6 3.402, H15 2.057, H23 2.058
C32: C1 2.899, C8 2.894, C10 2.894, C29 2.900

Double bond: P6=O13
Aromatic bonds: C4:C17, C4:C24, C8:C16, C8:C17, N9:C16, N9:C24

SMILES: CC(C)(C)c1cccnc1P(C)(C)=O

Atoms in the order of the SMILES: C10, C32, C1, C29, C8, C17, C4, C24, N9, C16, P6, C30, C5, O13

---

atom x y z
C1 -3.367 -4.338 2.368
H2 2.885 -2.931 -2.169
H3 -5.746 2.161 4.223
H4 2.981 6.312 -0.772
C5 -5.052 0.322 3.665
C6 -2.386 -2.991 -2.068
H7 -2.714 -6.221 1.929
C8 -3.308 -2.456 0.522
H9 -4.178 1.500 -0.091
N10 7.225 4.049 0.627
S11 -2.258 -5.848 -3.203
C12 2.918 4.300 -1.087
H13 -3.054 0.602 -3.811
C14 -1.518 -0.765 -3.634
C15 5.020 0.232 -0.837
O16 9.012 2.701 1.190
C17 2.895 -0.909 -1.861
H18 -0.828 4.247 -2.601
H19 6.674 -0.842 -0.326
H20 -1.081 -1.450 -5.523
O21 7.161 6.340 0.905
C22 -4.164 -0.060 1.222
H23 -4.304 -5.192 6.217
C24 0.806 3.121 -2.105
C25 4.987 2.824 -0.466
C26 -4.263 -3.756 4.761
N27 -5.110 -1.472 5.434
C28 0.769 0.518 -2.501

Bonds of each atom but hydrogen, with their lengths:
C1: H7 2.041, C8 2.637, C26 2.621
C5: H3 2.043, C22 2.627, N27 2.520
C6: C8 2.801, S11 3.077, C14 2.857
C8: C1 2.637, C6 2.801, C22 2.639
N10: O16 2.308, O21 2.309, C25 2.776
S11: C6 3.077
C12: H4 2.037, C24 2.624, C25 2.616
C14: C6 2.857, H13 2.064, H20 2.056, C28 2.857
C15: C17 2.620, H19 2.037, C25 2.619
O16: N10 2.308
C17: H2 2.045, C15 2.620, C28 2.639
O21: N10 2.309
C22: C5 2.627, C8 2.639, H9 2.039
C24: C12 2.624, H18 2.045, C28 2.633
C25: N10 2.776, C12 2.616, C15 2.619
C26: C1 2.621, H23 2.045, N27 2.527
N27: C5 2.520, C26 2.527
C28: C14 2.857, C17 2.639, C24 2.633

Double bonds: C6=S11, N10=O21
Aromatic bonds: C1:C8, C1:C26, C5:C22, C5:N27, C8:C22, C12:C24, C12:C25, C15:C17, C15:C25, C17:C28, C24:C28, C26:N27

SMILES: O=[N+]([O-])c1ccc(CC(=S)c2ccncc2)cc1

Atoms in the order of the SMILES: O21, N10, O16, C25, C15, C17, C28, C14, C6, S11, C8, C22, C5, N27, C26, C1, C24, C12

---

atom x y z
F1 5.561 -4.800 -9.609
C2 4.259 -5.885 -7.590
H3 0.594 0.903 4.258
C4 -0.826 1.639 2.990
H5 -2.429 1.764 -0.653
H6 -3.437 7.072 8.881
H7 3.326 -7.566 -8.332
C8 -4.312 5.727 7.600
C9 -2.311 3.933 6.662
C10 2.420 -4.051 -6.530
C11 2.498 -3.256 -4.124
H12 0.962 -3.364 -7.795
H13 5.647 -6.444 -6.177
H14 -3.852 4.112 3.103
H15 -5.708 4.652 8.662
N16 -2.480 3.316 4.143
C17 0.709 -1.508 -3.026
C18 0.799 -0.766 -0.591
H19 3.985 -3.956 -2.896
H20 -0.765 -0.777 -4.248
H21 2.277 -1.512 0.621
C22 -0.960 0.978 0.543
H23 -5.264 6.733 6.081
O24 -0.688 3.056 8.026

Bonds of each atom but hydrogen, with their lengths:
F1: C2 2.636
C2: F1 2.636, H7 2.061, C10 2.805, H13 2.058
C4: H3 2.041, N16 2.622, C22 2.538
C8: H6 2.053, C9 2.846, H15 2.057, H23 2.056
C9: C8 2.846, N16 2.599, O24 2.294
C10: C2 2.805, C11 2.535, H12 2.049
C11: C10 2.535, C17 2.732, H19 2.052
N16: C4 2.622, C9 2.599, H14 1.897
C17: C11 2.732, C18 2.547, H20 2.049
C18: C17 2.547, H21 2.052, C22 2.724
C22: C4 2.538, H5 2.051, C18 2.724
O24: C9 2.294

Double bonds: C4=C22, C9=O24, C10=C11, C17=C18

SMILES: CC(=O)N/C=C/C=C/C=C/CF

Atoms in the order of the SMILES: C8, C9, O24, N16, C4, C22, C18, C17, C11, C10, C2, F1